# Tautomeric equilibria (calculated, isolated molecules, 298.15 K, machine-learned potential, ±1.7 kJ/mol)

{"tautomer_a": "CC=CC(=O)CC(N)=O", "tautomer_b": "C=CCC(O)=CC(N)=O", "delta_h_a_to_b_kj_per_mol": 13, "delta_g_a_to_b_kj_per_mol": 13}
{"tautomer_a": "CC=CC(=O)CC(N)=O", "tautomer_b": "C=CCC(=O)CC(=N)O", "delta_h_a_to_b_kj_per_mol": 72, "delta_g_a_to_b_kj_per_mol": 73}
{"tautomer_a": "CC=CC(=O)CC(N)=O", "tautomer_b": "CC=CC(O)=CC(N)=O", "delta_h_a_to_b_kj_per_mol": -9, "delta_g_a_to_b_kj_per_mol": -9}
{"tautomer_a": "CC=CC(=O)CC(N)=O", "tautomer_b": "C=CCC(=O)CC(N)=O", "delta_h_a_to_b_kj_per_mol": 20, "delta_g_a_to_b_kj_per_mol": 20}